# Geometry, calculated (gas phase, Å, at the energy minimum)

29
C10H17NO
H -1.4856 1.1472 -2.5008
H 0.5455 1.8198 -1.3412
H -1.0122 -3.0513 -0.0464
H -2.4271 1.2499 -1.0217
H 1.1257 2.4543 1.5555
H -0.6603 2.8174 -0.5207
C -2.2578 -1.3205 -0.4328
H 2.6202 1.4876 -0.1796
C -1.4517 0.9734 -1.4270
H 3.2559 -0.8863 -0.0966
H 2.2140 -1.1369 1.3116
H -2.8573 -1.8779 -1.1510
C -0.0601 -0.4455 0.0195
C -0.0934 0.9916 0.5470
H -2.0421 -2.6238 1.3318
H 1.0354 0.8952 2.3586
N 1.2338 -0.7387 -0.5397
C 2.4296 0.9264 0.7368
H 1.2314 -1.6770 -0.9185
C -1.1455 -0.4959 -1.0775
O -0.4568 -1.3717 1.0459
C 1.1231 1.3764 1.3811
H -0.9870 1.0602 1.1738
H 3.2645 1.1069 1.4150
C -0.3552 1.7917 -0.7277
C 2.3427 -0.5500 0.3934
H -0.7446 -1.0277 -1.9420
H -2.9200 -0.6773 0.1489
C -1.4650 -2.2175 0.5043

Structure: C1CN[C@]23OCC[C@H]2CC[C@@H]3C1

29
C10H17NO
C 0.8824 -1.8249 1.5029
H 2.1837 -0.2240 -0.0381
H 0.3699 -2.4464 2.2344
H -0.4916 -0.8743 -2.5264
H 0.4556 3.0912 -0.6269
H -1.7000 -2.0884 -2.0585
C 0.7890 -2.4462 0.0649
H -0.3787 1.1576 -1.3409
C -0.9000 0.7735 -0.4598
H -2.7056 -0.5095 -0.4133
H 1.6642 1.3799 1.5658
H -2.5294 0.4615 -1.8796
N 1.4171 0.3874 -0.2976
C -1.9830 -0.0937 -1.1184
H 2.4794 2.1253 0.1872
H 1.7223 -2.3377 -0.4871
H -1.7700 2.6825 0.1504
H 1.9171 -1.6926 1.8235
C 0.3905 2.6155 0.3543
C -1.0064 1.9690 0.4622
O 0.2112 -0.5364 1.4961
H -1.1298 -1.7653 0.2581
C 1.5627 1.6304 0.5064
H -1.2252 1.6591 1.4853
C -0.3155 -1.5446 -0.4417
C 0.1444 -0.2013 0.0927
H 0.5318 -3.5018 0.1093
H 0.5216 3.3998 1.1013
C -1.1079 -1.2459 -1.7065

Structure: C1CN[C@]23OCC[C@@H]2CC[C@H]3C1